## Computed bond dissociation enthalpy by substituent (gas phase, 298.15 K, from a machine-learned potential, ±0.02 eV)

| substituent | molecule | product | bond dissociation enthalpy (eV) |
| --- | --- | --- | --- |
| H | CNC(=O)OCC(F)(F)F | C[N]C(=O)OCC(F)(F)F + [H] | 4.702 |
| tert-butyl | CC(C)(C)CNC(=O)OCC(F)(F)F | CC(C)(C)C[N]C(=O)OCC(F)(F)F + [H] | 4.711 |
| ethyl | CCCNC(=O)OCC(F)(F)F | CCC[N]C(=O)OCC(F)(F)F + [H] | 4.713 |
| methyl | CCNC(=O)OCC(F)(F)F | CC[N]C(=O)OCC(F)(F)F + [H] | 4.716 |
| phenyl | O=C(NCc1ccccc1)OCC(F)(F)F | O=C([N]Cc1ccccc1)OCC(F)(F)F + [H] | 4.723 |
| benzyl | O=C(NCCc1ccccc1)OCC(F)(F)F | O=C([N]CCc1ccccc1)OCC(F)(F)F + [H] | 4.805 |
| methoxycarbonyl | COC(=O)CNC(=O)OCC(F)(F)F | COC(=O)C[N]C(=O)OCC(F)(F)F + [H] | 4.808 |
| carboxy | O=C(O)CNC(=O)OCC(F)(F)F | O=C(O)C[N]C(=O)OCC(F)(F)F + [H] | 4.818 |